## Electron affinities of radicals (calculated, isolated molecules, 298.15 K, from a machine-learned potential, ±0.5 kcal/mol)

| radical | anion | electron affinity (kcal/mol) |
| --- | --- | --- |
| [O]Cc1ccnc(O)c1 | [O-]Cc1ccnc(O)c1 | 55.4 |
| [O]c1cc(CO)ccn1 | [O-]c1cc(CO)ccn1 | 66.3 |